**Enthalpies of homolysis (computed, isolated molecules, 298.15 K, ±0.5 kcal/mol)**

C#CC1C=CC=CC1=O:

{"bond": "C-H", "radicals_formed": "[C]#CC1C=CC=CC1=O + hydrogen atom ([H])", "enthalpy_of_homolysis_kcal_per_mol": 133.6}
{"bond": "C-H", "radicals_formed": "C#CC1C=CC=[C]C1=O + hydrogen atom ([H])", "enthalpy_of_homolysis_kcal_per_mol": 114.0}
{"bond": "C-H", "radicals_formed": "C#CC1C=[C]C=CC1=O + hydrogen atom ([H])", "enthalpy_of_homolysis_kcal_per_mol": 112.4}
{"bond": "C-H", "radicals_formed": "C#CC1[C]=CC=CC1=O + hydrogen atom ([H])", "enthalpy_of_homolysis_kcal_per_mol": 111.3}
{"bond": "C-H", "radicals_formed": "C#CC1C=C[C]=CC1=O + hydrogen atom ([H])", "enthalpy_of_homolysis_kcal_per_mol": 110.4}
{"bond": "C-C", "radicals_formed": "[C]#C + O=C1[CH]C=CC=C1", "enthalpy_of_homolysis_kcal_per_mol": 89.4}
{"bond": "C-H", "radicals_formed": "C#C[C]1C=CC=CC1=O + hydrogen atom ([H])", "enthalpy_of_homolysis_kcal_per_mol": 62.3}

C=CC1C=CC=CC1=O:

{"bond": "C-H", "radicals_formed": "C=CC1C=CC=[C]C1=O + hydrogen atom ([H])", "enthalpy_of_homolysis_kcal_per_mol": 113.7}
{"bond": "C-H", "radicals_formed": "C=CC1C=[C]C=CC1=O + hydrogen atom ([H])", "enthalpy_of_homolysis_kcal_per_mol": 112.3}
{"bond": "C-H", "radicals_formed": "[CH]=CC1C=CC=CC1=O + hydrogen atom ([H])", "enthalpy_of_homolysis_kcal_per_mol": 111.1}
{"bond": "C-H", "radicals_formed": "C=CC1[C]=CC=CC1=O + hydrogen atom ([H])", "enthalpy_of_homolysis_kcal_per_mol": 110.2}
{"bond": "C-H", "radicals_formed": "C=CC1C=C[C]=CC1=O + hydrogen atom ([H])", "enthalpy_of_homolysis_kcal_per_mol": 110.2}
{"bond": "C-H", "radicals_formed": "C=[C]C1C=CC=CC1=O + hydrogen atom ([H])", "enthalpy_of_homolysis_kcal_per_mol": 109.7}
{"bond": "C-C", "radicals_formed": "vinyl radical ([CH]=C) + O=C1[CH]C=CC=C1", "enthalpy_of_homolysis_kcal_per_mol": 68.4}
{"bond": "C-H", "radicals_formed": "C=C[C]1C=CC=CC1=O + hydrogen atom ([H])", "enthalpy_of_homolysis_kcal_per_mol": 62.8}

CC#CC1C=CC=CC1=O:

{"bond": "C-C", "radicals_formed": "methyl radical ([CH3]) + [C]#CC1C=CC=CC1=O", "enthalpy_of_homolysis_kcal_per_mol": 126.2}
{"bond": "C-H", "radicals_formed": "CC#CC1C=CC=[C]C1=O + hydrogen atom ([H])", "enthalpy_of_homolysis_kcal_per_mol": 113.8}
{"bond": "C-H", "radicals_formed": "CC#CC1C=[C]C=CC1=O + hydrogen atom ([H])", "enthalpy_of_homolysis_kcal_per_mol": 112.3}
{"bond": "C-H", "radicals_formed": "CC#CC1[C]=CC=CC1=O + hydrogen atom ([H])", "enthalpy_of_homolysis_kcal_per_mol": 111.1}
{"bond": "C-H", "radicals_formed": "CC#CC1C=C[C]=CC1=O + hydrogen atom ([H])", "enthalpy_of_homolysis_kcal_per_mol": 110.2}
{"bond": "C-H", "radicals_formed": "[CH2]C#CC1C=CC=CC1=O + hydrogen atom ([H])", "enthalpy_of_homolysis_kcal_per_mol": 91.2}
{"bond": "C-C", "radicals_formed": "[C]#CC + O=C1[CH]C=CC=C1", "enthalpy_of_homolysis_kcal_per_mol": 89.2}
{"bond": "C-H", "radicals_formed": "CC#C[C]1C=CC=CC1=O + hydrogen atom ([H])", "enthalpy_of_homolysis_kcal_per_mol": 61.4}

CC(=O)NC1C=CC=CC1=O:

{"bond": "C-H", "radicals_formed": "CC(=O)NC1C=CC=[C]C1=O + hydrogen atom ([H])", "enthalpy_of_homolysis_kcal_per_mol": 114.1}
{"bond": "C-H", "radicals_formed": "CC(=O)NC1[C]=CC=CC1=O + hydrogen atom ([H])", "enthalpy_of_homolysis_kcal_per_mol": 113.0}
{"bond": "C-H", "radicals_formed": "CC(=O)NC1C=[C]C=CC1=O + hydrogen atom ([H])", "enthalpy_of_homolysis_kcal_per_mol": 112.5}
{"bond": "C-H", "radicals_formed": "CC(=O)NC1C=C[C]=CC1=O + hydrogen atom ([H])", "enthalpy_of_homolysis_kcal_per_mol": 110.5}
{"bond": "N-H", "radicals_formed": "CC(=O)[N]C1C=CC=CC1=O + hydrogen atom ([H])", "enthalpy_of_homolysis_kcal_per_mol": 107.7}
{"bond": "C-H", "radicals_formed": "[CH2]C(=O)NC1C=CC=CC1=O + hydrogen atom ([H])", "enthalpy_of_homolysis_kcal_per_mol": 98.4}
{"bond": "C-N", "radicals_formed": "acetyl radical (C[C]=O) + [NH]C1C=CC=CC1=O", "enthalpy_of_homolysis_kcal_per_mol": 96.4}
{"bond": "C-C", "radicals_formed": "methyl radical ([CH3]) + O=[C]NC1C=CC=CC1=O", "enthalpy_of_homolysis_kcal_per_mol": 89.3}
{"bond": "C-N", "radicals_formed": "CC([NH])=O + O=C1[CH]C=CC=C1", "enthalpy_of_homolysis_kcal_per_mol": 65.0}
{"bond": "C-H", "radicals_formed": "CC(=O)N[C]1C=CC=CC1=O + hydrogen atom ([H])", "enthalpy_of_homolysis_kcal_per_mol": 59.2}

CC1C=CC=CC1=O:

{"bond": "C-H", "radicals_formed": "CC1C=CC=[C]C1=O + hydrogen atom ([H])", "enthalpy_of_homolysis_kcal_per_mol": 113.8}
{"bond": "C-H", "radicals_formed": "CC1C=[C]C=CC1=O + hydrogen atom ([H])", "enthalpy_of_homolysis_kcal_per_mol": 112.3}
{"bond": "C-H", "radicals_formed": "CC1C=C[C]=CC1=O + hydrogen atom ([H])", "enthalpy_of_homolysis_kcal_per_mol": 110.1}
{"bond": "C-H", "radicals_formed": "CC1[C]=CC=CC1=O + hydrogen atom ([H])", "enthalpy_of_homolysis_kcal_per_mol": 110.1}
{"bond": "C-H", "radicals_formed": "[CH2]C1C=CC=CC1=O + hydrogen atom ([H])", "enthalpy_of_homolysis_kcal_per_mol": 102.1}
{"bond": "C-H", "radicals_formed": "C[C]1C=CC=CC1=O + hydrogen atom ([H])", "enthalpy_of_homolysis_kcal_per_mol": 65.8}
{"bond": "C-C", "radicals_formed": "methyl radical ([CH3]) + O=C1[CH]C=CC=C1", "enthalpy_of_homolysis_kcal_per_mol": 58.6}

CCC1C=CC=CC1=O:

{"bond": "C-H", "radicals_formed": "CCC1C=CC=[C]C1=O + hydrogen atom ([H])", "enthalpy_of_homolysis_kcal_per_mol": 113.8}
{"bond": "C-H", "radicals_formed": "CCC1C=[C]C=CC1=O + hydrogen atom ([H])", "enthalpy_of_homolysis_kcal_per_mol": 112.3}
{"bond": "C-H", "radicals_formed": "CCC1C=C[C]=CC1=O + hydrogen atom ([H])", "enthalpy_of_homolysis_kcal_per_mol": 110.0}
{"bond": "C-H", "radicals_formed": "CCC1[C]=CC=CC1=O + hydrogen atom ([H])", "enthalpy_of_homolysis_kcal_per_mol": 109.9}
{"bond": "C-H", "radicals_formed": "[CH2]CC1C=CC=CC1=O + hydrogen atom ([H])", "enthalpy_of_homolysis_kcal_per_mol": 101.6}
{"bond": "C-H", "radicals_formed": "C[CH]C1C=CC=CC1=O + hydrogen atom ([H])", "enthalpy_of_homolysis_kcal_per_mol": 98.7}
{"bond": "C-C", "radicals_formed": "methyl radical ([CH3]) + [CH2]C1C=CC=CC1=O", "enthalpy_of_homolysis_kcal_per_mol": 90.4}
{"bond": "C-H", "radicals_formed": "CC[C]1C=CC=CC1=O + hydrogen atom ([H])", "enthalpy_of_homolysis_kcal_per_mol": 66.3}
{"bond": "C-C", "radicals_formed": "ethyl radical ([CH2]C) + O=C1[CH]C=CC=C1", "enthalpy_of_homolysis_kcal_per_mol": 58.0}

COC1C=CC=CC1=O:

{"bond": "C-H", "radicals_formed": "COC1C=CC=[C]C1=O + hydrogen atom ([H])", "enthalpy_of_homolysis_kcal_per_mol": 113.2}
{"bond": "C-H", "radicals_formed": "COC1C=[C]C=CC1=O + hydrogen atom ([H])", "enthalpy_of_homolysis_kcal_per_mol": 112.5}
{"bond": "C-H", "radicals_formed": "COC1[C]=CC=CC1=O + hydrogen atom ([H])", "enthalpy_of_homolysis_kcal_per_mol": 111.7}
{"bond": "C-H", "radicals_formed": "COC1C=C[C]=CC1=O + hydrogen atom ([H])", "enthalpy_of_homolysis_kcal_per_mol": 110.3}
{"bond": "C-H", "radicals_formed": "[CH2]OC1C=CC=CC1=O + hydrogen atom ([H])", "enthalpy_of_homolysis_kcal_per_mol": 97.5}
{"bond": "C-O", "radicals_formed": "methyl radical ([CH3]) + [O]C1C=CC=CC1=O", "enthalpy_of_homolysis_kcal_per_mol": 84.4}
{"bond": "C-H", "radicals_formed": "CO[C]1C=CC=CC1=O + hydrogen atom ([H])", "enthalpy_of_homolysis_kcal_per_mol": 60.9}
{"bond": "C-O", "radicals_formed": "methoxy radical (C[O]) + O=C1[CH]C=CC=C1", "enthalpy_of_homolysis_kcal_per_mol": 51.4}

COc1ccc(C2C=CC=CC2=O)cc1:

{"bond": "C-H", "radicals_formed": "COc1ccc(C2C=CC=[C]C2=O)cc1 + hydrogen atom ([H])", "enthalpy_of_homolysis_kcal_per_mol": 113.5}
{"bond": "C-H", "radicals_formed": "COc1c[c]c(C2C=CC=CC2=O)cc1 + hydrogen atom ([H])", "enthalpy_of_homolysis_kcal_per_mol": 112.6}
{"bond": "C-H", "radicals_formed": "COc1[c]cc(C2C=CC=CC2=O)cc1 + hydrogen atom ([H])", "enthalpy_of_homolysis_kcal_per_mol": 112.5}
{"bond": "C-H", "radicals_formed": "COc1ccc(C2C=[C]C=CC2=O)cc1 + hydrogen atom ([H])", "enthalpy_of_homolysis_kcal_per_mol": 112.3}
{"bond": "C-H", "radicals_formed": "COc1ccc(C2[C]=CC=CC2=O)cc1 + hydrogen atom ([H])", "enthalpy_of_homolysis_kcal_per_mol": 110.4}
{"bond": "C-H", "radicals_formed": "COc1ccc(C2C=C[C]=CC2=O)cc1 + hydrogen atom ([H])", "enthalpy_of_homolysis_kcal_per_mol": 110.1}
{"bond": "C-O", "radicals_formed": "methoxy radical (C[O]) + O=C1C=CC=CC1c1cc[c]cc1", "enthalpy_of_homolysis_kcal_per_mol": 102.0}
{"bond": "C-H", "radicals_formed": "[CH2]Oc1ccc(C2C=CC=CC2=O)cc1 + hydrogen atom ([H])", "enthalpy_of_homolysis_kcal_per_mol": 97.7}
{"bond": "C-C", "radicals_formed": "COc1cc[c]cc1 + O=C1[CH]C=CC=C1", "enthalpy_of_homolysis_kcal_per_mol": 71.6}
{"bond": "C-O", "radicals_formed": "methyl radical ([CH3]) + [O]c1ccc(C2C=CC=CC2=O)cc1", "enthalpy_of_homolysis_kcal_per_mol": 64.5}
{"bond": "C-H", "radicals_formed": "COc1ccc([C]2C=CC=CC2=O)cc1 + hydrogen atom ([H])", "enthalpy_of_homolysis_kcal_per_mol": 63.9}